## Enthalpies of homolysis (computed, isolated molecules, 298.15 K, some bonds left out, machine-learned potential, ±0.5 kcal/mol)

### NS(=O)(=O)c1onnc1F

bond: radicals formed; enthalpy of homolysis (kcal/mol)
N-S: [NH2] (amino radical) + O=[S](=O)c1onnc1F; 81.1
N-H: [NH]S(=O)(=O)c1onnc1F + [H] (hydrogen atom); 108.7
C-F: NS(=O)(=O)c1[c]nno1 + [F] (fluorine atom); 128.3

### CS(=O)(=O)C=CC=CC=O

C-S: [CH3] (methyl radical) + O=CC=CC=C[S](=O)=O; 72.2
C-S: C[S](=O)=O + [CH]=CC=CC=O; 80.4
C-H: CS(=O)(=O)C=CC=C[C]=O + [H] (hydrogen atom); 90.7
C-C: [CH]=CC=CS(C)(=O)=O + [CH]=O (formyl radical); 97.4
C-H: CS(=O)(=O)C=[C]C=CC=O + [H] (hydrogen atom); 99.2
C-H: CS(=O)(=O)C=C[C]=CC=O + [H] (hydrogen atom); 101.8
C-H: [CH2]S(=O)(=O)C=CC=CC=O + [H] (hydrogen atom); 104.0
C-H: CS(=O)(=O)C=CC=[C]C=O + [H] (hydrogen atom); 111.5
C-H: CS(=O)(=O)[C]=CC=CC=O + [H] (hydrogen atom); 112.2
C-C: [CH]=CS(C)(=O)=O + [CH]=CC=O; 117.2

### C=CC1OC1SC

C-S: C=CC1OC1[S] + [CH3] (methyl radical); 72.9
C-S: C=CC1[CH]O1 + C[S]; 78.1
C-H: C=C[C]1OC1SC + [H] (hydrogen atom); 92.9
C-H: [CH2]SC1OC1C=C + [H] (hydrogen atom); 95.2
C-H: C=CC1O[C]1SC + [H] (hydrogen atom); 98.1
C-C: [CH]=C (vinyl radical) + CSC1[CH]O1; 107.1
C-H: C=[C]C1OC1SC + [H] (hydrogen atom); 109.6
C-H: [CH]=CC1OC1SC + [H] (hydrogen atom); 111.8

### CC(=O)Oc1ccc2nc(Br)[nH]c2c1

C-O: C[C]=O (acetyl radical) + [O]c1ccc2nc(Br)[nH]c2c1; 73.5
C-Br: CC(=O)Oc1ccc2n[c][nH]c2c1 + [Br] (bromine atom); 83.5
C-C: [CH3] (methyl radical) + O=[C]Oc1ccc2nc(Br)[nH]c2c1; 93.4
N-H: CC(=O)Oc1ccc2c(c1)[N]C(Br)=N2 + [H] (hydrogen atom); 96.9
C-H: [CH2]C(=O)Oc1ccc2nc(Br)[nH]c2c1 + [H] (hydrogen atom); 98.5
C-O: CC([O])=O + Brc1nc2cc[c]cc2[nH]1; 99.9
C-H: CC(=O)Oc1[c]c2[nH]c(Br)nc2cc1 + [H] (hydrogen atom); 114.0
C-H: CC(=O)Oc1[c]cc2nc(Br)[nH]c2c1 + [H] (hydrogen atom); 115.1
C-H: CC(=O)Oc1c[c]c2nc(Br)[nH]c2c1 + [H] (hydrogen atom); 115.2

### C=CCOC=CC1CC1

C-O: [CH2]C=C (allyl radical) + [O]C=CC1CC1; 43.6
C-H: C=C[CH]OC=CC1CC1 + [H] (hydrogen atom); 82.2
C-H: C=CCOC=C[C]1CC1 + [H] (hydrogen atom); 95.8
C-C: [CH]=C (vinyl radical) + [CH2]OC=CC1CC1; 97.4
C-O: C=CC[O] + [CH]=CC1CC1; 99.7
C-H: C=CCOC=[C]C1CC1 + [H] (hydrogen atom); 107.8
C-H: C=[C]COC=CC1CC1 + [H] (hydrogen atom); 108.6
C-H: C=CCOC=CC1[CH]C1 + [H] (hydrogen atom); 108.9
C-H: C=CCO[C]=CC1CC1 + [H] (hydrogen atom); 109.2
C-C: [CH]=COCC=C + [CH]1CC1; 110.6
C-H: [CH]=CCOC=CC1CC1 + [H] (hydrogen atom); 111.6

### CC(=O)NCC(O)C(O)OC(C)=O

C-C: [CH2]NC(C)=O + CC(=O)OC(O)[CH]O; 84.0
C-C: CC(=O)NC[CH]O + CC(=O)O[CH]O; 87.3
C-C: [CH3] (methyl radical) + CC(=O)OC(O)C(O)CN[C]=O; 89.1
C-H: CC(=O)NC[C](O)C(O)OC(C)=O + [H] (hydrogen atom); 93.1
C-O: CC(=O)NCC(O)[CH]O + CC([O])=O; 93.1
C-H: CC(=O)N[CH]C(O)C(O)OC(C)=O + [H] (hydrogen atom); 95.3
C-C: CC(=O)NCC(O)C(O)O[C]=O + [CH3] (methyl radical); 96.3
C-H: CC(=O)NCC(O)[C](O)OC(C)=O + [H] (hydrogen atom); 96.9
C-H: [CH2]C(=O)NCC(O)C(O)OC(C)=O + [H] (hydrogen atom); 98.5
C-O: CC(=O)NCC(O)C([O])O + C[C]=O (acetyl radical); 98.9
C-N: C[C]=O (acetyl radical) + CC(=O)OC(O)C(O)C[NH]; 99.5
C-H: [CH2]C(=O)OC(O)C(O)CNC(C)=O + [H] (hydrogen atom); 99.7
C-N: CC([NH])=O + [CH2]C(O)C(O)OC(C)=O; 99.7
C-O: CC(=O)NC[CH]C(O)OC(C)=O + [OH] (hydroxyl radical); 100.6
C-O: CC(=O)NCC(O)[CH]OC(C)=O + [OH] (hydroxyl radical); 103.8
O-H: CC(=O)NCC(O)C([O])OC(C)=O + [H] (hydrogen atom); 106.7
O-H: CC(=O)NCC([O])C(O)OC(C)=O + [H] (hydrogen atom); 110.1
N-H: CC(=O)[N]CC(O)C(O)OC(C)=O + [H] (hydrogen atom); 110.2

### CC(C)(Br)CC1CC1

C-Br: C[C](C)CC1CC1 + [Br] (bromine atom); 71.4
C-C: C[C](C)Br + [CH2]C1CC1; 85.2
C-C: [CH3] (methyl radical) + C[C](Br)CC1CC1; 88.4
C-H: CC(C)(Br)[CH]C1CC1 + [H] (hydrogen atom); 94.3
C-C: [CH2]C(C)(C)Br + [CH]1CC1; 96.4
C-H: [CH2]C(C)(Br)CC1CC1 + [H] (hydrogen atom); 99.7
C-H: CC(C)(Br)C[C]1CC1 + [H] (hydrogen atom); 106.3
C-H: CC(C)(Br)CC1[CH]C1 + [H] (hydrogen atom); 108.8

### C=CCC(O)C#N

C-C: [CH2]C=C (allyl radical) + N#C[CH]O; 64.9
C-O: C=CC[CH]C#N + [OH] (hydroxyl radical); 86.3
C-H: C=CC[C](O)C#N + [H] (hydrogen atom); 87.4
C-H: C=C[CH]C(O)C#N + [H] (hydrogen atom); 89.0
C-C: [CH]=C (vinyl radical) + [CH2]C(O)C#N; 103.4
C-H: C=[C]CC(O)C#N + [H] (hydrogen atom); 109.1
O-H: C=CCC([O])C#N + [H] (hydrogen atom); 109.2
C-H: [CH]=CCC(O)C#N + [H] (hydrogen atom); 111.4
C-C: C=CC[CH]O + [C]#N; 113.5